Computed geometry (isolated molecules, Å, at the energy minimum)

**N#CC[C@@H](CO)c1ccccc1, C10H11NO**

23
N#CC[C@@H](CO)c1ccccc1
H -2.045 0.849 -0.567
C -1.496 -0.917 -1.152
H 0.140 -1.793 1.778
H 0.386 -1.830 -0.764
C 0.802 2.301 1.043
H -0.659 0.857 1.639
C -0.699 -1.761 1.085
O -2.438 -0.027 -0.582
C 0.131 1.085 0.937
H -1.161 -0.562 -2.129
C -0.276 -1.129 -0.249
C -1.193 -3.123 0.885
C 1.503 0.497 -0.942
H 1.782 -0.207 -1.715
H 0.525 2.998 1.821
H -1.497 -1.176 1.541
C 0.473 0.168 -0.058
C 2.174 1.709 -0.837
H -2.019 -1.862 -1.292
H 2.973 1.942 -1.527
N -1.575 -4.196 0.688
C 1.824 2.617 0.157
H 2.345 3.559 0.241

Rotational constants (GHz): 1.978, 0.521, 0.503

**CC[C@@H]1CCC[C@@H](N(C)C)O1, C9H19NO**

30
CC[C@@H]1CCC[C@@H](N(C)C)O1
H -0.812 -3.042 -0.411
H -1.993 0.902 0.618
H 3.131 -0.389 -1.103
N -0.013 1.569 0.489
H 0.920 2.831 1.934
C 1.168 -1.292 -1.221
H 0.446 0.366 2.155
H 1.747 2.715 0.365
C -1.187 -2.181 -0.969
C 0.537 0.344 1.058
H -1.145 -2.442 -2.029
H -1.790 2.656 0.488
C 0.773 2.737 0.846
H 2.310 -0.788 1.208
H 2.626 0.922 0.989
C -2.620 -1.873 -0.561
C -1.388 1.747 0.932
H 0.251 3.627 0.501
C -0.246 -1.017 -0.739
H -3.003 -1.014 -1.114
H -2.674 -1.643 0.501
H 1.516 -2.223 -0.763
C 1.988 0.102 0.664
H 1.156 -1.440 -2.302
H -3.277 -2.718 -0.762
H 1.819 0.752 -1.382
H -0.630 -0.129 -1.255
C 2.101 -0.150 -0.834
O -0.254 -0.761 0.669
H -1.459 1.833 2.028

Rotational constants (GHz): 1.502, 0.920, 0.650

**CC[C@@H]1CCC[C@H](N(C)C)O1, C9H19NO**

30
CC[C@@H]1CCC[C@H](N(C)C)O1
C -1.276 0.515 0.356
H 3.087 -2.137 -0.845
H -1.023 1.470 0.845
H 1.396 -2.322 -0.342
O -0.090 -0.260 0.249
H 1.127 1.376 0.009
C 0.949 0.407 -0.478
H -3.182 0.297 1.273
H -2.138 -0.137 -1.483
H 2.036 -0.915 1.670
H 3.671 -0.797 0.989
C -1.837 0.810 -1.027
H -1.153 1.643 -2.905
H -0.775 -1.040 2.615
C 0.497 0.664 -1.905
H 1.296 1.176 -2.442
C -2.239 -0.254 1.236
H -2.445 -1.212 0.755
H 2.761 0.673 1.352
C -0.784 1.492 -1.891
C 2.678 -0.349 0.985
H -2.421 -1.023 3.254
N 2.170 -0.335 -0.379
H -1.504 0.477 3.135
H -0.569 2.483 -1.480
H -2.729 1.432 -0.933
C -1.704 -0.476 2.643
H 0.306 -0.286 -2.404
H 1.796 -1.682 -1.947
C 2.095 -1.691 -0.903

Rotational constants (GHz): 1.354, 0.890, 0.615

**c1ccc(CCC[C@@H]2CCCCNC2)cc1, C15H23N**

39
c1ccc(CCC[C@@H]2CCCCNC2)cc1
H 2.682 -1.153 -1.930
H 1.775 -1.664 0.504
H -0.735 -2.088 0.795
H -2.215 -1.581 -0.970
H 0.648 -0.762 2.384
C 1.036 1.114 -1.400
C -0.271 -0.336 1.978
H 3.197 1.327 -2.832
H 1.974 2.916 -1.346
C 0.781 0.032 -0.350
H -4.365 -0.691 -1.790
H -5.924 0.427 -0.225
H 3.759 -1.734 -0.683
H -5.319 0.630 2.169
H -0.738 0.220 2.795
C 4.048 0.329 -1.134
C 3.400 1.547 -1.771
C 0.053 0.639 0.850
C -4.641 0.150 1.477
H 0.677 1.446 1.241
C -4.983 0.035 0.132
C -2.536 -0.979 1.061
C 2.058 -0.690 0.098
H 0.123 -0.702 -0.828
C -4.107 -0.592 -0.745
C -1.208 -1.477 1.566
H 2.502 -0.132 0.927
H -0.878 1.097 0.503
H -1.369 -2.127 2.428
C -3.430 -0.353 1.933
H 0.142 1.737 -1.466
H -3.172 -0.261 2.981
H 4.914 0.055 -1.742
H 4.424 0.609 -0.147
H 1.170 0.649 -2.386
C -2.894 -1.093 -0.281
C 3.135 -0.885 -0.971
N 2.182 1.964 -1.084
H 4.106 2.378 -1.742

Rotational constants (GHz): 1.219, 0.233, 0.219

**C[C@@](CF)(C/C=N/O)c1cncnc1, C9H12FN3O**

26
C[C@@](CF)(C/C=N/O)c1cncnc1
C 1.770 -1.052 -0.298
C 1.422 -3.285 -0.260
C 0.294 1.477 0.530
C 0.409 -0.816 -0.511
C -0.379 -1.960 -0.583
H -1.447 -1.896 -0.739
N -1.011 1.604 2.524
H 2.472 -0.232 -0.231
H -2.129 0.147 0.120
C -1.672 0.604 -0.755
N 2.286 -2.273 -0.170
H -0.121 2.477 0.399
O -1.313 0.939 3.721
H 0.231 0.002 2.227
F 1.745 1.357 -1.936
H -0.060 2.217 -2.072
C -0.156 0.945 1.849
H -1.938 1.535 4.139
H 1.381 1.567 0.528
H 1.832 -4.281 -0.156
H -2.026 1.633 -0.811
N 0.112 -3.197 -0.461
H 0.103 0.599 -2.805
H -2.021 0.076 -1.643
C 0.364 1.220 -1.948
C -0.147 0.592 -0.655

Rotational constants (GHz): 0.818, 0.520, 0.403

**C=C[C@@H](CCl)N/C=C/N, C6H11ClN2**

20
C=C[C@@H](CCl)N/C=C/N
H 2.873 -1.661 1.962
H -0.651 1.911 0.880
H -0.826 -2.789 -1.712
N 2.711 -0.667 1.905
Cl -1.354 3.065 -1.248
C -0.494 -1.765 -1.637
H 2.658 -0.292 2.841
C -1.694 1.307 -1.279
H 0.670 0.948 2.517
H -1.771 1.020 -2.322
H 1.540 -0.826 0.167
C 0.619 0.507 1.529
H -1.713 -1.289 0.012
N -0.514 0.913 0.795
H 0.346 0.679 -1.128
C 1.567 -0.353 1.137
H -2.648 1.162 -0.780
C -0.598 0.507 -0.591
H 0.254 -1.431 -2.345
C -0.975 -0.946 -0.704

Rotational constants (GHz): 1.837, 0.753, 0.577